Geometry and vibrations of O=C(N[C@@H]1CS[C@@H]2SCCC[C@H](Br)[C@H]21)c1nnc[nH]1, C11H15BrN4OS2 (computed, gas phase, Å, at the energy minimum)

Frequencies (harmonic, cm-1): 24, 28, 40, 58, 87, 96, 130, 133, 137, 184, 218, 223, 235, 246, 262, 300, 325, 332, 410, 435, 464, 494, 499, 553, 573, 581, 604, 644, 665, 678, 692, 756, 779, 789, 811, 830, 853, 854, 867, 892, 960, 963, 971, 1018, 1029, 1042, 1053, 1057, 1093, 1099, 1115, 1123, 1146, 1160, 1164, 1189, 1206, 1208, 1232, 1242, 1257, 1272, 1287, 1299, 1331, 1340, 1356, 1370, 1378, 1392, 1407, 1416, 1455, 1467, 1489, 1492, 1495, 1520, 1542, 1608, 1735, 3022, 3036, 3040, 3048, 3055, 3067, 3082, 3086, 3092, 3097, 3098, 3131, 3283, 3578, 3655
Zero-point energy: 167.4 kcal/mol
Entropy at 298.15 K (vibrations below 60 cm^-1 counted as 60): 577.4 J/(mol K)
Rotational constants (GHz): 0.456, 0.171, 0.138

34
O=C(N[C@@H]1CS[C@@H]2SCCC[C@H](Br)[C@H]21)c1nnc[nH]1
H -0.206 0.671 1.342
O 0.683 -1.524 2.232
C -0.875 0.181 -0.649
H 5.455 -2.867 2.295
S -3.107 -1.126 -1.459
H -0.365 0.265 -1.612
C -2.356 3.209 -1.424
H -0.177 3.076 1.201
H -1.048 -2.213 -2.112
H -1.264 -1.355 0.806
H 3.099 -2.080 3.095
N 0.543 -1.791 -0.036
C -1.601 -2.091 -1.181
C -2.363 0.455 -0.915
H -1.789 2.442 0.997
N 3.382 -2.310 2.158
H -3.141 3.393 -0.687
Br 1.683 1.331 -0.077
S -2.676 1.634 -2.248
N 3.247 -2.597 -0.009
C 2.586 -2.251 1.066
C -0.817 2.539 0.502
C 4.585 -2.717 1.682
C -0.984 3.358 -0.780
H -2.482 3.942 -2.222
H 1.116 -1.954 -0.851
H -0.201 3.107 -1.497
C -0.229 1.143 0.360
C -0.800 -1.280 -0.178
C 1.176 -1.818 1.152
H -1.868 -3.070 -0.791
H -0.855 4.413 -0.531
N 4.532 -2.897 0.384
H -2.882 0.782 -0.014